Interaction energies of CC#CC1CC1 and fluorobenzene (Fc1ccccc1), C···C, calculated (isolated molecules, molecules kept rigid in the shapes that they have in contact, zero with the same shapes far apart, machine-learned potential, ±0.4 kJ/mol):

distance (Å): energy (kJ/mol)
- 3.02: -7
- 3.22: -13
- 3.42: -14
- 3.62: -13
- 3.82: -12
- 4.12: -9
- 4.42: -7
- 4.92: -4
- 5.42: -2
- 6.42: -1
- 7.42: 0
- 9.42: 0